Conformers (calculated, isolated molecules, atoms numbered as in the SMILES, hydrogens last, ±0.1 kcal/mol)

CC(C)c1nc(/C=C/OC(F)(F)F)nnc1S:

conformer  shape                                                                                            energy above the lowest (kcal/mol)
1          C1-C2-C4-N5 93°; N5-C6-C7-C8 -1°; C7-C8-O9-C10 178°; C8-O9-C10-F11 61°; N15-C16-S17-H27 0°       0.00
2          C1-C2-C4-N5 31°; N5-C6-C7-C8 180°; C7-C8-O9-C10 -178°; C8-O9-C10-F11 -179°; N15-C16-S17-H27 -1°  0.64
3          C1-C2-C4-N5 30°; N5-C6-C7-C8 1°; C7-C8-O9-C10 0°; C8-O9-C10-F11 61°; N15-C16-S17-H27 0°          1.30
4          C1-C2-C4-N5 92°; N5-C6-C7-C8 180°; C7-C8-O9-C10 -1°; C8-O9-C10-F11 61°; N15-C16-S17-H27 0°       1.88
5          C1-C2-C4-N5 65°; N5-C6-C7-C8 180°; C7-C8-O9-C10 0°; C8-O9-C10-F11 61°; N15-C16-S17-H27 0°        2.16

CC(C)c1nc(/C=C\OC(F)(F)F)nnc1S:

conformer  shape                                                                                          energy above the lowest (kcal/mol)
1          C1-C2-C4-N5 94°; N5-C6-C7-C8 0°; C7-C8-O9-C10 -180°; C8-O9-C10-F11 60°; N15-C16-S17-H27 0°     0.00
2          C1-C2-C4-N5 -28°; N5-C6-C7-C8 0°; C7-C8-O9-C10 176°; C8-O9-C10-F11 179°; N15-C16-S17-H27 0°    0.03
3          C1-C2-C4-N5 30°; N5-C6-C7-C8 178°; C7-C8-O9-C10 -179°; C8-O9-C10-F11 -60°; N15-C16-S17-H27 0°  1.23

CC(C)c1nc(CO)c(C(C)C)nc1S:

conformer  shape                                                                                                                          energy above the lowest (kcal/mol)
1          C1-C2-C4-N5 36°; N5-C6-C7-O8 2°; C6-C7-O8-H25 -2°; C6-C9-C10-C11 -131°; N13-C14-S15-H33 -1°; hydrogen bond O8-H···N5 1.97 Å    0.00
2          C1-C2-C4-N5 -36°; N5-C6-C7-O8 105°; C6-C7-O8-H25 -61°; C6-C9-C10-C11 131°; N13-C14-S15-H33 0°                                  1.91
3          C1-C2-C4-N5 96°; N5-C6-C7-O8 2°; C6-C7-O8-H25 -1°; C6-C9-C10-C11 -134°; N13-C14-S15-H33 -173°; hydrogen bond O8-H···N5 1.97 Å  1.91
4          C1-C2-C4-N5 35°; N5-C6-C7-O8 17°; C6-C7-O8-H25 -18°; C6-C9-C10-C11 78°; N13-C14-S15-H33 0°; hydrogen bond O8-H···N5 1.98 Å     2.56
5          C1-C2-C4-N5 -42°; N5-C6-C7-O8 17°; C6-C7-O8-H25 -17°; C6-C9-C10-C11 -52°; N13-C14-S15-H33 1°; hydrogen bond O8-H···N5 1.98 Å   2.60

CC(C)c1nc(F)cnc1OCN(C)C:

conformer  shape                                                                              energy above the lowest (kcal/mol)
1          C1-C2-C4-N5 -23°; N9-C10-O11-C12 -1°; C10-O11-C12-N13 -178°; O11-C12-N13-C14 -64°  0.00
2          C1-C2-C4-N5 117°; N9-C10-O11-C12 0°; C10-O11-C12-N13 180°; O11-C12-N13-C14 65°     0.94
3          C1-C2-C4-N5 116°; N9-C10-O11-C12 4°; C10-O11-C12-N13 99°; O11-C12-N13-C14 -68°     1.68

CC(C)c1nc(NN)co1:

conformer  shape                                                  energy above the lowest (kcal/mol)
1          C1-C2-C4-N5 114°; N5-C6-N7-N8 160°; C6-N7-N8-H19 85°   0.00
2          C1-C2-C4-N5 -66°; N5-C6-N7-N8 161°; C6-N7-N8-H19 84°   0.20
3          C1-C2-C4-N5 120°; N5-C6-N7-N8 -162°; C6-N7-N8-H19 89°  0.72
4          C1-C2-C4-N5 -62°; N5-C6-N7-N8 163°; C6-N7-N8-H19 152°  0.95
5          C1-C2-C4-N5 113°; N5-C6-N7-N8 43°; C6-N7-N8-H19 -83°   1.38

CC(C)c1nc(OC(F)(F)F)c(N)n1CO:

conformer  shape                                                                                            energy above the lowest (kcal/mol)
1          C1-C2-C4-N5 24°; N5-C6-O7-C8 -94°; C6-O7-C8-F9 -63°; C6-C12-N13-H24 90°; C12-N14-C15-O16 -65°    0.00
2          C1-C2-C4-N5 97°; N5-C6-O7-C8 92°; C6-O7-C8-F9 63°; C6-C12-N13-H24 120°; C12-N14-C15-O16 68°      0.92
3          C1-C2-C4-N5 114°; N5-C6-O7-C8 -97°; C6-O7-C8-F9 178°; C6-C12-N13-H24 35°; C12-N14-C15-O16 69°    1.67
4          C1-C2-C4-N5 -123°; N5-C6-O7-C8 -96°; C6-O7-C8-F9 -64°; C6-C12-N13-H24 110°; C12-N14-C15-O16 75°  1.79
5          C1-C2-C4-N5 16°; N5-C6-O7-C8 -96°; C6-O7-C8-F9 177°; C6-C12-N13-H24 -16°; C12-N14-C15-O16 77°    1.92